Geometry and vibrations (computed, gas phase, Å, at the energy minimum)

Cc1ccc([C@@H](Br)CCC(=O)O)cc1, C11H13BrO2:

Frequencies (harmonic, cm-1): 25, 27, 32, 42, 66, 82, 151, 169, 181, 265, 282, 325, 348, 402, 412, 481, 510, 520, 564, 599, 635, 657, 660, 730, 775, 820, 828, 850, 852, 902, 963, 983, 985, 1009, 1040, 1043, 1065, 1113, 1133, 1157, 1195, 1204, 1227, 1238, 1242, 1272, 1314, 1332, 1335, 1359, 1408, 1418, 1431, 1449, 1464, 1470, 1497, 1502, 1555, 1624, 1664, 1811, 3040, 3048, 3063, 3099, 3106, 3109, 3129, 3141, 3169, 3170, 3186, 3188, 3770
Zero-point energy: 573.7 kJ/mol
Entropy at 298.15 K (vibrations below 60 cm^-1 counted as 60): 515.2 J/(mol K)
Rotational constants (GHz): 0.868, 0.270, 0.228

27
C11H13BrO2
C 1.208 0.364 -0.005
H 0.320 -2.183 -0.496
C -3.628 -2.183 1.979
H 2.461 1.137 -3.174
H 1.242 -0.564 -1.938
C -2.054 -0.220 1.817
C -2.385 -1.522 1.453
C 2.440 2.660 -1.729
H -4.080 -2.824 1.224
O 1.564 3.241 -1.140
C 2.447 1.199 -2.085
C -0.349 -1.621 0.142
H -1.752 -3.225 0.311
C -0.020 -0.316 0.513
H 3.388 0.772 -1.741
H -2.715 0.336 2.469
C 1.255 0.444 -1.524
Br 2.815 -0.580 0.658
H 0.332 0.937 -1.834
H -3.397 -2.805 2.845
C -1.514 -2.211 0.606
H 1.296 1.355 0.428
C -0.884 0.376 1.356
H 3.467 4.206 -1.909
O 3.553 3.280 -2.166
H -4.364 -1.444 2.287
H -0.644 1.390 1.649

COc1nc(C(C)C)cc(C(C)(C)C)n1, C12H20N2O:

Frequencies (harmonic, cm-1): 26, 34, 83, 114, 140, 143, 160, 180, 224, 228, 238, 248, 261, 270, 284, 311, 322, 329, 340, 351, 391, 435, 478, 525, 558, 600, 680, 714, 733, 803, 821, 871, 873, 936, 951, 952, 957, 965, 968, 980, 1007, 1052, 1053, 1085, 1136, 1159, 1169, 1186, 1196, 1223, 1236, 1246, 1250, 1286, 1342, 1349, 1393, 1396, 1397, 1408, 1410, 1419, 1431, 1473, 1484, 1492, 1495, 1497, 1498, 1499, 1504, 1506, 1507, 1510, 1512, 1523, 1532, 1603, 1630, 3030, 3031, 3035, 3037, 3038, 3044, 3053, 3103, 3105, 3109, 3112, 3113, 3115, 3126, 3130, 3130, 3131, 3132, 3166, 3228
Zero-point energy: 804.7 kJ/mol
Entropy at 298.15 K (vibrations below 60 cm^-1 counted as 60): 530.1 J/(mol K)
Rotational constants (GHz): 0.747, 0.446, 0.318

35
C12H20N2O
H -0.909 -1.007 3.645
C -1.900 -0.758 3.273
H 1.282 -1.810 -2.414
H 1.239 3.685 -0.103
C -1.091 0.358 1.371
H -0.613 -3.028 -1.231
H -0.542 -3.276 0.518
C 0.057 -3.198 -0.387
C 0.225 3.894 -0.443
C -0.337 2.734 -1.263
H -0.401 4.063 0.432
H -1.738 3.957 -2.364
H -2.407 3.208 -0.906
H -2.149 2.238 -2.358
H 0.244 4.804 -1.041
C -0.347 1.472 -0.440
C 0.395 0.349 -0.811
H 2.527 -3.282 0.772
C 1.076 -2.062 -0.262
N -0.431 -0.760 1.114
H -2.287 -1.604 2.709
C 0.328 -0.769 0.005
H 2.742 -1.547 1.036
H 2.421 -2.940 -1.687
C 1.907 -1.991 -1.539
H 1.427 -2.405 1.850
H 0.578 -4.142 -0.548
H 0.996 0.367 -1.706
H 0.312 2.560 -2.124
H -2.564 -0.513 4.094
N -1.096 1.484 0.659
O -1.859 0.415 2.465
H 2.663 -1.207 -1.485
C -1.746 3.053 -1.757
C 2.001 -2.340 0.927

C=Cc1coc(C2CC2)n1, C8H9NO:

Frequencies (harmonic, cm-1): 31, 115, 119, 142, 236, 269, 397, 414, 499, 589, 602, 705, 727, 753, 782, 800, 834, 916, 921, 939, 970, 999, 1011, 1044, 1065, 1093, 1123, 1128, 1136, 1193, 1214, 1224, 1268, 1323, 1353, 1441, 1451, 1467, 1514, 1595, 1635, 1700, 3152, 3155, 3159, 3175, 3208, 3245, 3258, 3258, 3298
Zero-point energy: 404.6 kJ/mol
Entropy at 298.15 K (vibrations below 60 cm^-1 counted as 60): 390.9 J/(mol K)
Rotational constants (GHz): 2.733, 0.893, 0.710

19
C8H9NO
C 0.608 1.170 -1.595
C -0.270 2.372 -1.346
C -0.719 1.318 -2.301
C -0.222 -1.855 2.190
C -1.476 -1.594 2.570
H -0.690 1.533 -3.358
H 0.362 -2.606 2.708
C 1.695 -1.358 0.619
C 0.438 -1.178 1.089
H 2.516 -1.996 0.887
O 1.891 -0.500 -0.430
H -2.061 -0.846 2.056
H 0.069 3.316 -1.743
H -1.926 -2.123 3.397
C 0.714 0.166 -0.537
H 1.508 1.307 -2.173
N -0.179 -0.186 0.325
H -1.502 0.652 -1.972
H -0.755 2.407 -0.383

FC[C@@H]1C=CCC[C@@H]1Br, C7H10BrF:

Frequencies (harmonic, cm-1): 67, 110, 154, 209, 214, 302, 338, 404, 462, 529, 567, 631, 677, 787, 834, 879, 951, 958, 985, 1022, 1031, 1063, 1099, 1115, 1152, 1192, 1196, 1246, 1261, 1274, 1295, 1340, 1368, 1381, 1391, 1426, 1436, 1478, 1490, 1516, 1704, 2992, 3027, 3037, 3062, 3075, 3103, 3125, 3134, 3152, 3175
Zero-point energy: 415.2 kJ/mol
Entropy at 298.15 K (vibrations below 60 cm^-1 counted as 60): 392.5 J/(mol K)
Rotational constants (GHz): 1.256, 1.133, 0.737

19
C7H10BrF
C 2.276 0.304 0.469
H 0.591 -0.854 2.174
F 2.895 1.320 -0.246
H -2.929 -0.484 0.022
H 2.629 0.361 1.499
C -1.890 -0.670 -0.252
H -1.590 1.458 -0.377
Br 0.778 -1.011 -2.063
C 0.203 0.534 -0.993
H -1.538 -1.802 1.620
C -1.107 -1.054 0.967
H 2.576 -0.646 0.029
C 0.777 0.492 0.418
H 0.580 1.489 0.834
C -1.314 0.563 -0.942
H -1.723 0.669 -1.945
H -1.903 -1.515 -0.946
H 0.606 1.380 -1.540
C 0.083 -0.535 1.271